**Calculated conformers (isolated molecules, atoms numbered as in the SMILES, hydrogens last, machine-learned potential, ±0.4 kJ/mol)**

C#CCCSCCC=C

conformer: shape | energy above the lowest (kJ/mol)
1: C2-C3-C4-S5 -176°; C3-C4-S5-C6 -65°; C4-S5-C6-C7 -63°; S5-C6-C7-C8 -175°; C6-C7-C8-C9 -116° | 0.00
2: C2-C3-C4-S5 -81°; C3-C4-S5-C6 68°; C4-S5-C6-C7 62°; S5-C6-C7-C8 176°; C6-C7-C8-C9 119° | 1.64
3: C2-C3-C4-S5 177°; C3-C4-S5-C6 66°; C4-S5-C6-C7 65°; S5-C6-C7-C8 176°; C6-C7-C8-C9 0° | 2.17
4: C2-C3-C4-S5 -180°; C3-C4-S5-C6 174°; C4-S5-C6-C7 72°; S5-C6-C7-C8 178°; C6-C7-C8-C9 116° | 2.21
5: C2-C3-C4-S5 -179°; C3-C4-S5-C6 -74°; C4-S5-C6-C7 -174°; S5-C6-C7-C8 -179°; C6-C7-C8-C9 0° | 2.55

CC(C)(C)c1cccc(S(N)(=O)=O)c1

1: C1-C2-C5-C6 -1°; C8-C9-S10-N11 89°; C9-S10-N11-H27 -65° | 0.00
2: C1-C2-C5-C6 59°; C8-C9-S10-N11 -94°; C9-S10-N11-H27 112° | 0.29
3: C1-C2-C5-C6 0°; C8-C9-S10-N11 92°; C9-S10-N11-H27 -115° | 0.39

CCO[C@@H]1CCCC[C@@H](/N=N/c2ccnnc2)C1

1: C1-C2-O3-C4 -172°; C2-O3-C4-C5 -68°; C8-C9-N10-N11 -129°; N10-N11-C12-C13 -16° | 0.00
2: C1-C2-O3-C4 -173°; C2-O3-C4-C5 -64°; C8-C9-N10-N11 -110°; N10-N11-C12-C13 19° | 2.25
3: C1-C2-O3-C4 -179°; C2-O3-C4-C5 -81°; C8-C9-N10-N11 -129°; N10-N11-C12-C13 158° | 3.42
4: C1-C2-O3-C4 169°; C2-O3-C4-C5 -170°; C8-C9-N10-N11 -126°; N10-N11-C12-C13 -161° | 4.08
5: C1-C2-O3-C4 -70°; C2-O3-C4-C5 -66°; C8-C9-N10-N11 -130°; N10-N11-C12-C13 -169° | 7.11

N#C[C@@H](CC(=O)O)c1ccc(C(F)(F)F)cc1

1: C2-C3-C4-C5 -165°; C3-C4-C5-O6 23°; C4-C5-O7-H21 -177°; C2-C3-C8-C9 -41°; C10-C11-C12-F13 145° | 0.00
2: C2-C3-C4-C5 -67°; C3-C4-C5-O6 -19°; C4-C5-O7-H21 178°; C2-C3-C8-C9 156°; C10-C11-C12-F13 -46° | 3.59
3: C2-C3-C4-C5 -176°; C3-C4-C5-O6 -131°; C4-C5-O7-H21 178°; C2-C3-C8-C9 139°; C10-C11-C12-F13 144° | 6.58
4: C2-C3-C4-C5 62°; C3-C4-C5-O6 -6°; C4-C5-O7-H21 179°; C2-C3-C8-C9 159°; C10-C11-C12-F13 -159° | 7.38
5: C2-C3-C4-C5 -59°; C3-C4-C5-O6 142°; C4-C5-O7-H21 -180°; C2-C3-C8-C9 152°; C10-C11-C12-F13 17° | 8.29